Conformers (calculated, gas phase, atoms numbered as in the SMILES, hydrogens last, machine-learned potential, ±0.4 kJ/mol)

C#C[C@H]1CC[C@@H](OC)C1=O:

{"conformer": "1", "shape": "C5-C6-O7-C8 -175°", "relative_energy_kj_per_mol": 0.0}
{"conformer": "2", "shape": "C5-C6-O7-C8 -163°", "relative_energy_kj_per_mol": 3.8}
{"conformer": "3", "shape": "C5-C6-O7-C8 66°", "relative_energy_kj_per_mol": 8.2}
{"conformer": "4", "shape": "C5-C6-O7-C8 -73°", "relative_energy_kj_per_mol": 9.8}
{"conformer": "5", "shape": "C5-C6-O7-C8 61°", "relative_energy_kj_per_mol": 14.5}

NCN1CCC[C@H]2CCCN[C@H]21:

{"conformer": "1", "shape": "H13-N1-C2-N3 57°; N1-C2-N3-C4 -149°", "relative_energy_kj_per_mol": 0.0}
{"conformer": "2", "shape": "H13-N1-C2-N3 -73°; N1-C2-N3-C4 73°", "relative_energy_kj_per_mol": 3.2}
{"conformer": "3", "shape": "H13-N1-C2-N3 -69°; N1-C2-N3-C4 -71°", "relative_energy_kj_per_mol": 5.2}
{"conformer": "4", "shape": "H13-N1-C2-N3 67°; N1-C2-N3-C4 71°", "relative_energy_kj_per_mol": 5.4}
{"conformer": "5", "shape": "H13-N1-C2-N3 -39°; N1-C2-N3-C4 -50°", "relative_energy_kj_per_mol": 7.3}

NCN1CCC[C@H]2CCCN[C@@H]21:

{"conformer": "1", "shape": "H13-N1-C2-N3 153°; N1-C2-N3-C4 -70°; C2 on N3 equatorial; C8 on C7 equatorial; N11 on C12 equatorial; C6 on C7 equatorial; N3 on C12 equatorial", "relative_energy_kj_per_mol": 0.0}
{"conformer": "2", "shape": "H13-N1-C2-N3 71°; N1-C2-N3-C4 71°; C2 on N3 equatorial; C8 on C7 equatorial; N11 on C12 equatorial; C6 on C7 equatorial; N3 on C12 equatorial", "relative_energy_kj_per_mol": 4.5}
{"conformer": "3", "shape": "H13-N1-C2-N3 -172°; N1-C2-N3-C4 -76°; C2 on N3 equatorial; C8 on C7 equatorial; N11 on C12 equatorial; C6 on C7 equatorial; N3 on C12 equatorial", "relative_energy_kj_per_mol": 8.9}
{"conformer": "4", "shape": "H13-N1-C2-N3 -51°; N1-C2-N3-C4 -81°; C2 on N3 axial; C8 on C7 equatorial; N11 on C12 equatorial; C6 on C7 equatorial; N3 on C12 equatorial", "relative_energy_kj_per_mol": 9.3}
{"conformer": "5", "shape": "H13-N1-C2-N3 176°; N1-C2-N3-C4 -72°; C2 on N3 axial; C8 on C7 equatorial; N11 on C12 equatorial; C6 on C7 equatorial; N3 on C12 equatorial", "relative_energy_kj_per_mol": 10.9}

CC(C)(C)[C@H]1CC[C@@H](/N=N/c2cnc(C(N)=O)nc2N)[C@H](N)CN1:

{"conformer": "1", "shape": "C1-C2-C5-C6 175°; C7-C8-N9-N10 -131°; N9-N10-C11-C12 -179°; N13-C14-C15-N16 0°; C14-C15-N16-H41 -179°; hydrogen bond N20-H···N9 2.01 Å", "relative_energy_kj_per_mol": 0.0}
{"conformer": "2", "shape": "C1-C2-C5-C6 167°; C7-C8-N9-N10 -118°; N9-N10-C11-C12 -179°; N13-C14-C15-N16 -178°; C14-C15-N16-H41 -4°; hydrogen bond N20-H···N9 1.99 Å", "relative_energy_kj_per_mol": 2.1}
{"conformer": "3", "shape": "C1-C2-C5-C6 167°; C7-C8-N9-N10 -113°; N9-N10-C11-C12 -2°; N13-C14-C15-N16 -176°; C14-C15-N16-H41 -178°", "relative_energy_kj_per_mol": 9.0}
{"conformer": "4", "shape": "C1-C2-C5-C6 67°; C7-C8-N9-N10 -143°; N9-N10-C11-C12 -58°; N13-C14-C15-N16 -3°; C14-C15-N16-H41 177°", "relative_energy_kj_per_mol": 9.3}
{"conformer": "5", "shape": "C1-C2-C5-C6 -60°; C7-C8-N9-N10 -103°; N9-N10-C11-C12 -16°; N13-C14-C15-N16 -1°; C14-C15-N16-H41 178°", "relative_energy_kj_per_mol": 11.7}